Calculated geometry and vibrations (isolated molecules, Å, at the energy minimum)

CP(C)n1cccc1S(C)(=O)=O, C7H12NO2PS:

Frequencies (harmonic, cm-1): 58, 80, 106, 122, 132, 190, 216, 219, 238, 257, 274, 293, 303, 337, 357, 449, 483, 511, 578, 615, 648, 698, 728, 745, 780, 836, 839, 880, 895, 903, 920, 972, 975, 982, 1007, 1076, 1133, 1176, 1207, 1256, 1316, 1331, 1338, 1350, 1372, 1438, 1457, 1458, 1463, 1465, 1467, 1483, 1486, 1558, 3032, 3034, 3056, 3119, 3120, 3135, 3151, 3161, 3175, 3253, 3271, 3284
Zero-point energy: 5.098 eV
Entropy at 298.15 K (vibrations below 60 cm^-1 counted as 60): 475.1 J/(mol K)
Rotational constants (GHz): 1.089, 0.645, 0.489

24
CP(C)n1cccc1S(C)(=O)=O
C 2.45 0.37 0.08
H 0.23 2.25 -1.46
O 0.06 -2.53 0.43
C 2.18 1.51 -0.71
H 3.41 0.00 0.42
C 0.82 1.54 -0.91
H -2.74 -1.05 -1.90
C 1.25 -0.24 0.33
C 0.31 -1.34 2.71
H 1.00 -0.70 3.26
H -1.17 -1.82 -1.65
H -3.28 1.53 -0.68
C -1.68 -0.87 -1.75
H -1.28 -0.31 -2.60
H -1.95 2.44 0.03
N 0.23 0.47 -0.28
P -1.48 0.06 -0.19
S 1.03 -1.76 1.16
H 2.89 2.22 -1.09
O 2.34 -2.28 1.41
H -0.64 -0.85 2.53
H -1.91 1.98 -1.69
C -2.20 1.66 -0.69
H 0.16 -2.28 3.23

CP(C)n1ccnc1CO, C6H11N2OP:

Frequencies (harmonic, cm-1): 38, 73, 97, 141, 186, 205, 219, 220, 266, 297, 318, 403, 457, 520, 632, 677, 698, 725, 738, 754, 832, 873, 883, 910, 938, 973, 1043, 1059, 1106, 1141, 1181, 1209, 1261, 1313, 1322, 1336, 1357, 1416, 1462, 1464, 1472, 1479, 1496, 1520, 1535, 1568, 3019, 3035, 3036, 3047, 3123, 3124, 3137, 3138, 3258, 3281, 3721
Zero-point energy: 4.633 eV
Entropy at 298.15 K (vibrations below 60 cm^-1 counted as 60): 436.6 J/(mol K)
Rotational constants (GHz): 1.837, 0.821, 0.668

21
CP(C)n1ccnc1CO
H -0.94 -0.22 2.09
C 1.25 -0.84 -0.18
H -2.53 -0.73 -1.08
N 1.73 -1.61 0.76
H 0.10 2.78 0.48
H 1.04 -1.98 2.76
C -0.11 -0.58 1.52
C -0.89 2.36 0.34
H 2.15 0.31 -1.73
N 0.12 -0.18 0.21
H 3.10 -1.97 -0.73
C 0.88 -1.45 1.83
H -1.53 3.11 -0.14
P -0.78 0.92 -0.79
C 1.89 -0.73 -1.54
O 3.03 -1.54 -1.59
H -2.74 0.13 0.46
H -3.16 0.92 -1.07
H -1.32 2.09 1.30
C -2.46 0.24 -0.59
H 1.18 -1.03 -2.31

CP(C)n1cnc(F)n1, C4H7FN3P:

Frequencies (harmonic, cm-1): 64, 88, 152, 187, 209, 255, 257, 340, 378, 428, 523, 654, 701, 731, 742, 751, 841, 884, 890, 913, 982, 1015, 1050, 1151, 1262, 1319, 1333, 1364, 1389, 1457, 1469, 1469, 1485, 1520, 1592, 3039, 3040, 3130, 3132, 3143, 3144, 3267
Zero-point energy: 3.208 eV
Entropy at 298.15 K (vibrations below 60 cm^-1 counted as 60): 397.3 J/(mol K)
Rotational constants (GHz): 2.979, 0.865, 0.809

16
CP(C)n1cnc(F)n1
P -0.89 0.43 -0.87
N 0.08 -2.71 1.22
H -1.54 -2.43 -0.14
N -0.21 -0.80 0.17
H 0.92 0.12 -2.44
H -1.25 2.71 -0.21
N 0.91 -0.61 0.95
H 1.44 1.12 -1.07
C -0.99 1.80 0.33
H -1.78 1.59 1.06
C 0.62 0.91 -1.76
C 1.01 -1.78 1.53
H -0.04 1.93 0.85
H 0.40 1.80 -2.35
F 1.97 -2.03 2.37
C -0.67 -2.05 0.36

CP(C)n1nc(C(F)(F)F)c(S(=O)(=O)NCO)n1, C6H10F3N4O3PS:

Frequencies (harmonic, cm-1): 18, 24, 34, 48, 65, 95, 107, 117, 148, 155, 196, 198, 217, 238, 247, 280, 289, 294, 310, 326, 373, 404, 432, 462, 496, 504, 535, 558, 588, 601, 616, 657, 694, 699, 729, 766, 768, 840, 856, 884, 912, 983, 1012, 1034, 1083, 1088, 1098, 1192, 1203, 1216, 1237, 1254, 1259, 1290, 1319, 1334, 1379, 1400, 1405, 1446, 1457, 1460, 1468, 1469, 1476, 1485, 1513, 1556, 3037, 3038, 3064, 3128, 3129, 3143, 3144, 3147, 3585, 3796
Zero-point energy: 5.214 eV
Entropy at 298.15 K (vibrations below 60 cm^-1 counted as 60): 594.8 J/(mol K)
Rotational constants (GHz): 0.393, 0.286, 0.195

28
CP(C)n1nc(C(F)(F)F)c(S(=O)(=O)NCO)n1
F 2.27 3.50 0.37
H -2.73 -0.13 0.59
H 0.23 -2.57 1.65
F 0.21 3.64 -0.27
H 2.80 -3.88 0.21
H -3.97 -0.23 -1.30
C 0.16 0.65 -0.62
N -2.31 1.60 -0.45
C -3.28 0.73 0.20
H 3.10 -2.58 -0.95
F 1.77 3.25 -1.70
H 1.43 -3.03 -0.54
H -2.63 2.52 -0.73
N 2.09 0.83 0.45
C 1.37 2.99 -0.46
N 0.44 -0.57 -0.18
H 0.90 -1.70 3.05
C 1.12 -2.39 2.24
O -4.34 0.34 -0.62
H -3.71 1.28 1.03
C 2.44 -2.91 -0.16
O -0.99 1.97 -2.49
C 1.19 1.52 -0.23
O -1.81 -0.32 -1.93
S -1.31 0.96 -1.55
H 1.46 -3.33 2.68
P 2.50 -1.74 1.23
N 1.60 -0.41 0.46

CP(C)n1nc(Cl)cc1O, C5H8ClN2OP:

Frequencies (harmonic, cm-1): 59, 72, 128, 183, 187, 206, 233, 249, 266, 315, 406, 407, 442, 507, 552, 659, 684, 706, 736, 758, 766, 843, 885, 914, 975, 984, 1092, 1132, 1190, 1252, 1318, 1332, 1377, 1436, 1456, 1468, 1469, 1484, 1523, 1641, 3040, 3040, 3132, 3134, 3144, 3144, 3297, 3713
Zero-point energy: 3.591 eV
Entropy at 298.15 K (vibrations below 60 cm^-1 counted as 60): 433.4 J/(mol K)
Rotational constants (GHz): 1.575, 0.643, 0.517

18
CP(C)n1nc(Cl)cc1O
H 1.80 -0.06 -2.69
Cl -3.69 -1.26 0.75
H 2.77 -1.60 -0.50
C -2.06 0.86 1.51
N -0.28 0.28 0.32
H 0.81 2.23 1.20
H 2.01 -1.48 1.10
C 1.83 -1.40 0.03
C -0.78 1.21 1.19
H 0.42 1.02 -2.49
C 0.88 0.11 -2.13
O -0.06 2.26 1.61
C -2.26 -0.32 0.77
N -1.22 -0.69 0.06
H 0.20 -0.73 -2.27
P 1.30 0.30 -0.37
H -2.75 1.37 2.16
H 1.07 -2.11 -0.27

CP(C)n1nc(OCCO)nc1C(=O)Nc1nn[nH]n1, C8H13N8O3P:

Frequencies (harmonic, cm-1): 22, 27, 35, 40, 51, 63, 80, 112, 124, 148, 160, 181, 194, 219, 229, 236, 253, 288, 314, 352, 355, 361, 390, 403, 408, 510, 532, 575, 598, 620, 654, 695, 723, 727, 745, 755, 768, 786, 795, 840, 883, 893, 902, 911, 922, 979, 1021, 1033, 1062, 1083, 1103, 1125, 1140, 1161, 1186, 1199, 1224, 1231, 1275, 1300, 1314, 1334, 1336, 1377, 1384, 1397, 1436, 1449, 1454, 1463, 1466, 1476, 1485, 1497, 1511, 1528, 1568, 1578, 1622, 1769, 3030, 3035, 3040, 3082, 3108, 3122, 3129, 3150, 3152, 3155, 3585, 3665, 3824
Zero-point energy: 6.728 eV
Entropy at 298.15 K (vibrations below 60 cm^-1 counted as 60): 618.8 J/(mol K)
Rotational constants (GHz): 0.348, 0.201, 0.134

33
CP(C)n1nc(OCCO)nc1C(=O)Nc1nn[nH]n1
P -0.15 2.72 -1.31
N -0.87 -4.70 -3.36
N 0.25 1.69 1.23
H 2.40 -1.41 2.12
C 0.82 -1.01 3.51
C -0.18 0.10 -0.23
H -1.56 -3.91 -5.10
C -1.97 2.94 -1.36
H 0.14 5.02 -0.83
O -0.91 0.10 -2.48
H -0.12 -2.29 -0.57
N -1.16 -2.51 -3.66
H -0.34 4.17 0.67
N -0.08 1.43 -0.07
H -2.38 3.05 -0.36
C 0.31 0.47 1.76
C -0.54 -0.54 -1.51
C -0.70 -2.79 -2.45
H -2.42 2.09 -1.87
H 2.43 -2.41 3.57
N -0.42 -1.90 -1.45
H 1.32 4.06 0.07
N 0.06 -0.55 0.91
O 0.57 0.33 3.06
N -0.52 -4.12 -2.24
N -1.24 -3.73 -4.17
O 3.17 -0.55 3.84
H -2.17 3.84 -1.93
C 0.28 4.12 -0.22
H 2.94 0.35 3.60
H 0.11 -1.70 3.05
H 0.67 -0.97 4.58
C 2.25 -1.40 3.20